# Reaction enthalpies from bond strengths (computed, gas phase, 298.15 K, bond dissociation enthalpies in kJ/mol, from a machine-learned potential, ±3 kJ/mol)

CC(=O)OC=Cc1cccc(C2CC2)c1 + chlorine, ClCl -> CC(=O)OC=Cc1cc(C2CC2)ccc1Cl + hydrogen chloride, Cl
Broken: C-H in CC(=O)OC=Cc1cccc(C2CC2)c1 471.2, Cl-Cl in chlorine, ClCl 242.0
Formed: C-Cl in CC(=O)OC=Cc1cc(C2CC2)ccc1Cl 400.5, H-Cl in hydrogen chloride, Cl 431.1
ΔH = 713.2 - 831.6 = -118.4 kJ/mol